# Bonds broken and formed (calculated, isolated molecules, 298.15 K, bond dissociation enthalpies in kJ/mol, ±2 kJ/mol)

CSCCCCCOC(C)=O + ClCl → CSCCCCCCl + CC(=O)OCl: ΔH 64.0 kJ/mol
  broken: C-O in CSCCCCCOC(C)=O 373.6, Cl-Cl in ClCl 242.0
  formed: C-Cl in CSCCCCCCl 354.9, O-Cl in CC(=O)OCl 196.7

CSCCCCC[N+](=O)[O-] + OO → CSCCO + O=[N+]([O-])CCCO: ΔH -214.4 kJ/mol
  broken: C-C in CSCCCCC[N+](=O)[O-] 371.5, O-O in OO 209.5
  formed: C-O in CSCCO 397.3, C-O in O=[N+]([O-])CCCO 398.1